Calculated isomers (gas phase, 298.15 K)

**C4H10O3 (±1.4 kJ/mol)**

| isomer | ΔH relative to the lowest isomer listed (kJ/mol) |
| --- | --- |
| OCCCOCO | 0.0 |
| COCOCCO | 40.2 |
| COCOCOC | 65.8 |
| C[C@@H](CCO)OO | 204.3 |
| OCCCCOO | 220.8 |

**C8H18N2 (±0.8 kJ/mol)**

| isomer | ΔH relative to the lowest isomer listed (kJ/mol) |
| --- | --- |
| CC(C)[C@@H]1CCC[C@H](N)N1 | 0.0 |
| CC(C)[C@@H]1CCC[C@@H](N)N1 | 7.8 |

**C9H11N (±1.9 kJ/mol)**

| isomer | ΔH relative to the lowest isomer listed (kJ/mol) |
| --- | --- |
| N=CCCc1ccccc1 | 0.0 |
| C=Cc1cc(CC)ccn1 | 6.9 |

**C9H13NO2S (±1 kJ/mol)**

| isomer | ΔH relative to the lowest isomer listed (kJ/mol) |
| --- | --- |
| C=C[C@@H](C#CC)N/C=C\S(C)(=O)=O | 0.0 |
| C=C[C@@H](C#CC)N/C=C/S(C)(=O)=O | 2.0 |